Enthalpies of homolysis (calculated, isolated molecules, 298.15 K, ±2 kJ/mol)

**CCc1cc(S(C)(=O)=O)ccc1O**

{"bond": "C-C", "radicals_formed": "[CH3] + [CH2]c1cc(S(C)(=O)=O)ccc1O", "enthalpy_of_homolysis_kj_per_mol": 327}
{"bond": "C-C", "radicals_formed": "[CH2]C + CS(=O)(=O)c1c[c]c(O)cc1", "enthalpy_of_homolysis_kj_per_mol": 435}
{"bond": "C-S", "radicals_formed": "CCc1c[c]ccc1O + C[S](=O)=O", "enthalpy_of_homolysis_kj_per_mol": 356}
{"bond": "C-S", "radicals_formed": "CCc1cc([S](=O)=O)ccc1O + [CH3]", "enthalpy_of_homolysis_kj_per_mol": 300}
{"bond": "C-O", "radicals_formed": "CCc1[c]ccc(S(C)(=O)=O)c1 + [OH]", "enthalpy_of_homolysis_kj_per_mol": 471}
{"bond": "C-H", "radicals_formed": "[CH2]Cc1cc(S(C)(=O)=O)ccc1O + [H]", "enthalpy_of_homolysis_kj_per_mol": 428}
{"bond": "C-H", "radicals_formed": "C[CH]c1cc(S(C)(=O)=O)ccc1O + [H]", "enthalpy_of_homolysis_kj_per_mol": 369}
{"bond": "C-H", "radicals_formed": "CCc1[c]c(S(C)(=O)=O)ccc1O + [H]", "enthalpy_of_homolysis_kj_per_mol": 478}
{"bond": "C-H", "radicals_formed": "[CH2]S(=O)(=O)c1ccc(O)c(CC)c1 + [H]", "enthalpy_of_homolysis_kj_per_mol": 435}
{"bond": "C-H", "radicals_formed": "CCc1cc(S(C)(=O)=O)[c]cc1O + [H]", "enthalpy_of_homolysis_kj_per_mol": 480}
{"bond": "C-H", "radicals_formed": "CCc1cc(S(C)(=O)=O)c[c]c1O + [H]", "enthalpy_of_homolysis_kj_per_mol": 475}
{"bond": "O-H", "radicals_formed": "CCc1cc(S(C)(=O)=O)ccc1[O] + [H]", "enthalpy_of_homolysis_kj_per_mol": 372}

**CCc1ccc(Br)cc1-c1ccccc1**

{"bond": "C-C", "radicals_formed": "[CH3] + [CH2]c1ccc(Br)cc1-c1ccccc1", "enthalpy_of_homolysis_kj_per_mol": 322}
{"bond": "C-C", "radicals_formed": "[CH2]C + Brc1cc[c]c(-c2ccccc2)c1", "enthalpy_of_homolysis_kj_per_mol": 424}
{"bond": "C-Br", "radicals_formed": "CCc1cc[c]cc1-c1ccccc1 + [Br]", "enthalpy_of_homolysis_kj_per_mol": 345}
{"bond": "C-C", "radicals_formed": "CCc1[c]cc(Br)cc1 + [c]1ccccc1", "enthalpy_of_homolysis_kj_per_mol": 487}
{"bond": "C-H", "radicals_formed": "[CH2]Cc1ccc(Br)cc1-c1ccccc1 + [H]", "enthalpy_of_homolysis_kj_per_mol": 427}
{"bond": "C-H", "radicals_formed": "C[CH]c1ccc(Br)cc1-c1ccccc1 + [H]", "enthalpy_of_homolysis_kj_per_mol": 367}
{"bond": "C-H", "radicals_formed": "CCc1[c]cc(Br)cc1-c1ccccc1 + [H]", "enthalpy_of_homolysis_kj_per_mol": 470}
{"bond": "C-H", "radicals_formed": "CCc1c[c]c(Br)cc1-c1ccccc1 + [H]", "enthalpy_of_homolysis_kj_per_mol": 477}
{"bond": "C-H", "radicals_formed": "CCc1ccc(Br)[c]c1-c1ccccc1 + [H]", "enthalpy_of_homolysis_kj_per_mol": 477}
{"bond": "C-H", "radicals_formed": "CCc1ccc(Br)cc1-c1[c]cccc1 + [H]", "enthalpy_of_homolysis_kj_per_mol": 473}
{"bond": "C-H", "radicals_formed": "CCc1ccc(Br)cc1-c1c[c]ccc1 + [H]", "enthalpy_of_homolysis_kj_per_mol": 471}
{"bond": "C-H", "radicals_formed": "CCc1ccc(Br)cc1-c1cc[c]cc1 + [H]", "enthalpy_of_homolysis_kj_per_mol": 473}